**Calculated binding of pairs of molecules (isolated molecules, best geometry found, against the relaxed molecules far apart, machine-learned potential, ±0.4 kJ/mol)**

| pair | interaction energy (kJ/mol) | closest contact |
| --- | --- | --- |
| C[C@@H](O)C1CC1 with ClC(Cl)Cl | -20 | O···H 2.07 Å |